Computed tautomers (isolated molecules, 298.15 K, ±0.014 eV)

| tautomer A | tautomer B | ΔH (A to B) (eV) | ΔG (A to B) (eV) | B at equilibrium (%) |
| --- | --- | --- | --- | --- |
| S=C1CSC(Cl)=N1 | Sc1csc(Cl)n1 | -0.340 | -0.369 | >99 |